**Conformers of C#C[C@H](C=O)COC (calculated, gas phase, atoms numbered as in the SMILES, hydrogens last, machine-learned potential, ±0.1 kcal/mol)**

conformer,shape,energy above the lowest (kcal/mol)
1,C2-C3-C4-O5 -113°; C2-C3-C6-O7 -165°; C3-C6-O7-C8 -171°,0.00
2,C2-C3-C4-O5 159°; C2-C3-C6-O7 66°; C3-C6-O7-C8 -179°,0.16
3,C2-C3-C4-O5 125°; C2-C3-C6-O7 169°; C3-C6-O7-C8 69°,0.21
4,C2-C3-C4-O5 -134°; C2-C3-C6-O7 -67°; C3-C6-O7-C8 178°,0.24
5,C2-C3-C4-O5 -139°; C2-C3-C6-O7 -55°; C3-C6-O7-C8 -69°,1.53